Calculated positions (Å), relaxed molecules. Atoms in the order of the SMILES, hydrogens last

27
C9H14O3S
C -1.373 -0.067 1.859
C -0.584 -1.066 1.469
C -0.203 -1.296 0.038
C -0.513 -2.713 -0.431
C 0.136 -3.821 0.381
O -0.439 -4.830 0.684
O 1.420 -3.625 0.727
O 1.209 -1.110 -0.153
C 1.626 0.252 -0.076
C 1.206 1.008 -1.295
C 0.587 2.194 -1.289
S 0.194 3.111 0.148
C -0.976 4.283 -0.564
H -1.774 0.641 1.144
H -1.636 0.071 2.897
H -0.173 -1.759 2.196
H -0.739 -0.587 -0.600
H -1.586 -2.885 -0.404
H -0.174 -2.818 -1.463
H 1.693 -2.739 0.431
H 1.232 0.716 0.831
H 2.712 0.214 0.000
H 1.442 0.554 -2.249
H 0.336 2.679 -2.225
H -0.504 4.853 -1.361
H -1.258 4.962 0.236
H -1.863 3.778 -0.933

Bonds of each atom but hydrogen, with their lengths:
C1: C2 1.331, H14 1.083, H15 1.080
C2: C1 1.331, C3 1.499, H16 1.085
C3: C2 1.499, C4 1.524, O8 1.437, H17 1.094
C4: C3 1.524, C5 1.519, H18 1.087, H19 1.091
C5: C4 1.519, O6 1.200, O7 1.344
O6: C5 1.200
O7: C5 1.344, H20 0.973
O8: C3 1.437, C9 1.426
C9: O8 1.426, C10 1.495, H21 1.092, H22 1.089
C10: C9 1.495, C11 1.338, H23 1.083
C11: C10 1.338, S12 1.749, H24 1.084
S12: C11 1.749, C13 1.803
C13: S12 1.803, H25 1.088, H26 1.087, H27 1.085

Double bonds: C1=C2, C5=O6, C10=C11

SMILES: C=C[C@H](CC(=O)O)OC/C=C\SC

22
C8H9NO4
C -1.043 3.165 -1.314
C -0.769 2.264 -0.374
C -0.794 0.797 -0.640
C -1.853 0.050 0.175
C -1.711 0.303 1.608
N -1.591 0.540 2.733
O 0.497 0.272 -0.272
C 0.853 -0.871 -0.881
O 0.255 -1.377 -1.793
C 2.075 -1.453 -0.226
C 1.638 -2.221 0.998
O 0.497 -2.406 1.324
O 2.693 -2.690 1.681
H -1.047 4.221 -1.092
H -1.273 2.868 -2.328
H -0.536 2.566 0.640
H -0.967 0.596 -1.696
H -1.764 -1.021 -0.007
H -2.843 0.374 -0.143
H 2.572 -2.135 -0.911
H 2.773 -0.675 0.076
H 2.339 -3.168 2.443

Bonds of each atom but hydrogen, with their lengths:
C1: C2 1.331, H14 1.079, H15 1.081
C2: C1 1.331, C3 1.491, H16 1.083
C3: C2 1.491, C4 1.531, O7 1.441, H17 1.089
C4: C3 1.531, C5 1.462, H18 1.090, H19 1.089
C5: C4 1.462, N6 1.156
N6: C5 1.156
O7: C3 1.441, C8 1.343
C8: O7 1.343, O9 1.202, C10 1.504
O9: C8 1.202
C10: C8 1.504, C11 1.510, H20 1.087, H21 1.088
C11: C10 1.510, O12 1.201, O13 1.341
O12: C11 1.201
O13: C11 1.341, H22 0.967

Double bonds: C1=C2, C8=O9, C11=O12
Triple bond: C5#N6

SMILES: C=C[C@H](CC#N)OC(=O)CC(=O)O

25
C5H11N2O6P
C -2.756 -0.489 2.783
O -2.466 -0.690 1.389
P -1.057 -0.268 0.843
O -0.651 1.128 1.060
C -1.230 -0.683 -0.897
C -0.099 -0.216 -1.796
O 0.370 -0.924 -2.662
N 0.299 1.081 -1.605
C 1.374 1.578 -2.362
N 2.738 1.113 -1.850
O 2.786 0.450 -0.832
O 3.690 1.472 -2.519
O -0.110 -1.332 1.513
C 1.315 -1.113 1.554
H -3.799 -0.750 2.916
H -2.127 -1.136 3.388
H -2.592 0.553 3.049
H -2.150 -0.199 -1.231
H -1.342 -1.757 -1.021
H 0.056 1.512 -0.719
H 1.427 2.660 -2.330
H 1.342 1.218 -3.385
H 1.754 -1.356 0.591
H 1.526 -0.078 1.805
H 1.699 -1.778 2.320

Bonds of each atom but hydrogen, with their lengths:
C1: O2 1.438, H15 1.083, H16 1.086, H17 1.088
O2: C1 1.438, P3 1.569
P3: O2 1.569, O4 1.470, C5 1.797, O13 1.574
O4: P3 1.470
C5: P3 1.797, C6 1.518, H18 1.092, H19 1.087
C6: C5 1.518, O7 1.213, N8 1.370
O7: C6 1.213
N8: C6 1.370, C9 1.406, H20 1.015
C9: N8 1.406, N10 1.529, H21 1.084, H22 1.085
N10: C9 1.529, O11 1.216, O12 1.218
O11: N10 1.216
O12: N10 1.218
O13: P3 1.574, C14 1.442
C14: O13 1.442, H23 1.086, H24 1.086, H25 1.085

Double bonds: P3=O4, C6=O7, N10=O11

SMILES: COP(=O)(CC(=O)NC[N+](=O)[O-])OC

23
C10H10FNO
N -3.590 -0.190 2.675
C -2.667 0.804 2.181
C -1.677 0.325 1.124
O -1.708 -0.827 0.733
C -0.746 1.373 0.664
C 0.364 1.333 -0.108
C 1.106 0.285 -0.805
C 2.321 0.679 -1.386
C 3.132 -0.218 -2.063
C 2.708 -1.530 -2.163
F 3.481 -2.411 -2.814
C 1.512 -1.962 -1.618
C 0.712 -1.054 -0.940
H -3.071 -0.965 3.066
H -4.106 -0.584 1.898
H -2.093 1.221 3.012
H -3.223 1.644 1.756
H -0.993 2.354 1.053
H 0.838 2.303 -0.224
H 2.637 1.711 -1.299
H 4.071 0.081 -2.503
H 1.217 -2.995 -1.730
H -0.223 -1.374 -0.511

Bonds of each atom but hydrogen, with their lengths:
N1: C2 1.444, H14 1.011, H15 1.013
C2: N1 1.444, C3 1.525, H16 1.093, H17 1.093
C3: C2 1.525, O4 1.217, C5 1.475
O4: C3 1.217
C5: C3 1.475, C6 1.353, H18 1.084
C6: C5 1.353, C7 1.461, H19 1.086
C7: C6 1.461, C8 1.403, C13 1.402
C8: C7 1.403, C9 1.386, H20 1.083
C9: C8 1.386, C10 1.382, H21 1.079
C10: C9 1.382, F11 1.341, C12 1.383
F11: C10 1.341
C12: C10 1.383, C13 1.387, H22 1.080
C13: C7 1.402, C12 1.387, H23 1.077

Double bonds: C3=O4, C5=C6
Aromatic bonds: C7:C8, C7:C13, C8:C9, C9:C10, C10:C12, C12:C13

SMILES: NCC(=O)/C=C\c1ccc(F)cc1

11
C4H5ClO
O -1.977 -0.698 2.374
C -1.662 -0.416 1.240
C -0.279 -0.165 0.815
C -0.009 0.156 -0.454
C 1.359 0.439 -0.962
Cl 1.773 -0.710 -2.272
H -2.421 -0.330 0.443
H 0.496 -0.251 1.568
H -0.817 0.217 -1.174
H 1.428 1.432 -1.395
H 2.108 0.326 -0.183

Bonds of each atom but hydrogen, with their lengths:
O1: C2 1.210
C2: O1 1.210, C3 1.468, H7 1.104
C3: C2 1.468, C4 1.337, H8 1.084
C4: C3 1.337, C5 1.486, H9 1.084
C5: C4 1.486, Cl6 1.791, H10 1.085, H11 1.087
Cl6: C5 1.791

Double bonds: O1=C2, C3=C4

SMILES: O=C/C=C/CCl

22
C10H10O2
O -2.514 0.332 -1.841
C -2.078 0.051 -0.746
C -1.406 1.070 0.148
C 0.094 0.895 0.146
C 0.780 0.551 1.308
C 2.160 0.374 1.287
C 2.867 0.536 0.101
C 2.188 0.878 -1.065
C 0.810 1.057 -1.042
C -2.206 -1.360 -0.254
C -1.022 -2.171 0.061
O -1.835 -1.624 1.097
H -1.785 0.961 1.163
H -1.677 2.051 -0.240
H 0.228 0.408 2.228
H 2.681 0.110 2.197
H 3.938 0.400 0.084
H 2.731 1.008 -1.990
H 0.281 1.320 -1.949
H -3.098 -1.865 -0.605
H -1.096 -3.244 -0.058
H -0.037 -1.734 -0.029

Bonds of each atom but hydrogen, with their lengths:
O1: C2 1.212
C2: O1 1.212, C3 1.513, C10 1.500
C3: C2 1.513, C4 1.510, H13 1.089, H14 1.089
C4: C3 1.510, C5 1.393, C9 1.397
C5: C4 1.393, C6 1.391, H15 1.082
C6: C5 1.391, C7 1.390, H16 1.081
C7: C6 1.390, C8 1.392, H17 1.080
C8: C7 1.392, C9 1.390, H18 1.080
C9: C4 1.397, C8 1.390, H19 1.082
C10: C2 1.500, C11 1.469, O12 1.426, H20 1.083
C11: C10 1.469, O12 1.426, H21 1.082, H22 1.081
O12: C10 1.426, C11 1.426

Double bond: O1=C2
Aromatic bonds: C4:C5, C4:C9, C5:C6, C6:C7, C7:C8, C8:C9

SMILES: O=C(Cc1ccccc1)[C@H]1CO1

8
C2H3NOS
N -1.341 1.600 1.503
C -0.685 1.013 0.754
C 0.118 0.227 -0.202
O -0.676 -0.425 -1.146
S 1.155 -0.890 0.796
H 0.758 0.906 -0.758
H -1.186 -1.104 -0.693
H 1.858 -1.325 -0.256

Bonds of each atom but hydrogen, with their lengths:
N1: C2 1.156
C2: N1 1.156, C3 1.475
C3: C2 1.475, O4 1.395, S5 1.822, H6 1.086
O4: C3 1.395, H7 0.962
S5: C3 1.822, H8 1.338

Triple bond: N1#C2

SMILES: N#C[C@H](O)S

10
C3H2ClN3O
N 2.468 -2.211 1.661
N 1.889 -1.664 0.871
N 1.305 -1.102 -0.084
C 0.264 -0.247 0.370
O -0.016 -0.088 1.535
C -0.409 0.399 -0.771
C -1.415 1.237 -0.526
Cl -2.270 2.045 -1.766
H -0.068 0.177 -1.770
H -1.748 1.454 0.478

Bonds of each atom but hydrogen, with their lengths:
N1: N2 1.122
N2: N1 1.122, N3 1.253
N3: N2 1.253, C4 1.422
C4: N3 1.422, O5 1.209, C6 1.474
O5: C4 1.209
C6: C4 1.474, C7 1.332, H9 1.079
C7: C6 1.332, Cl8 1.709, H10 1.080
Cl8: C7 1.709

Double bonds: N1=N2, N2=N3, C4=O5, C6=C7

SMILES: [N-]=[N+]=NC(=O)/C=C/Cl